## Conformers, computed (gas phase, atoms numbered as in the SMILES, hydrogens last, from a machine-learned potential, ±0.004 eV)

### CN(C)/C=C\C(=O)CC=O

| conformer | shape | energy above the lowest (eV) |
| --- | --- | --- |
| 1 | C1-N2-C4-C5 -169°; C4-C5-C6-O7 10°; C5-C6-C8-C9 -117°; C6-C8-C9-O10 135° | 0.000 |
| 2 | C1-N2-C4-C5 -168°; C4-C5-C6-O7 10°; C5-C6-C8-C9 173°; C6-C8-C9-O10 -129° | 0.030 |
| 3 | C1-N2-C4-C5 -167°; C4-C5-C6-O7 19°; C5-C6-C8-C9 89°; C6-C8-C9-O10 0° | 0.035 |
| 4 | C1-N2-C4-C5 -27°; C4-C5-C6-O7 158°; C5-C6-C8-C9 134°; C6-C8-C9-O10 -138° | 0.140 |

### CN(C)/C=C/C(=O)CCC(=O)O

| conformer | shape | energy above the lowest (eV) |
| --- | --- | --- |
| 1 | C1-N2-C4-C5 3°; C4-C5-C6-O7 -3°; C5-C6-C8-C9 167°; C6-C8-C9-C10 80°; C8-C9-C10-O11 115°; hydrogen bond O12-H···O7 1.72 Å | 0.000 |
| 2 | C1-N2-C4-C5 -170°; C4-C5-C6-O7 -2°; C5-C6-C8-C9 163°; C6-C8-C9-C10 81°; C8-C9-C10-O11 116°; hydrogen bond O12-H···O7 1.71 Å | 0.002 |
| 3 | C1-N2-C4-C5 6°; C4-C5-C6-O7 -2°; C5-C6-C8-C9 -175°; C6-C8-C9-C10 68°; C8-C9-C10-O11 22° | 0.037 |
| 4 | C1-N2-C4-C5 -164°; C4-C5-C6-O7 1°; C5-C6-C8-C9 173°; C6-C8-C9-C10 174°; C8-C9-C10-O11 -8° | 0.064 |

### CN(C)/C=C\C(=O)CCC(=O)O

| conformer | shape | energy above the lowest (eV) |
| --- | --- | --- |
| 1 | C1-N2-C4-C5 -166°; C4-C5-C6-O7 19°; C5-C6-C8-C9 166°; C6-C8-C9-C10 -64°; C8-C9-C10-O11 -10° | 0.000 |
| 2 | C1-N2-C4-C5 -169°; C4-C5-C6-O7 5°; C5-C6-C8-C9 166°; C6-C8-C9-C10 81°; C8-C9-C10-O11 116°; hydrogen bond O12-H···O7 1.71 Å | 0.007 |
| 3 | C1-N2-C4-C5 167°; C4-C5-C6-O7 -10°; C5-C6-C8-C9 170°; C6-C8-C9-C10 -68°; C8-C9-C10-O11 -20° | 0.032 |
| 4 | C1-N2-C4-C5 -16°; C4-C5-C6-O7 -13°; C5-C6-C8-C9 179°; C6-C8-C9-C10 61°; C8-C9-C10-O11 -155° | 0.072 |
| 5 | C1-N2-C4-C5 -177°; C4-C5-C6-O7 -154°; C5-C6-C8-C9 -175°; C6-C8-C9-C10 66°; C8-C9-C10-O11 17° | 0.207 |

### CN(C)/C=C/C(=O)CCCO

| conformer | shape | energy above the lowest (eV) |
| --- | --- | --- |
| 1 | C1-N2-C4-C5 4°; C4-C5-C6-O7 -1°; C5-C6-C8-C9 97°; C6-C8-C9-C10 50°; C8-C9-C10-O11 48°; hydrogen bond O11-H···O7 2.01 Å | 0.000 |
| 2 | C1-N2-C4-C5 167°; C4-C5-C6-O7 1°; C5-C6-C8-C9 -161°; C6-C8-C9-C10 -73°; C8-C9-C10-O11 84°; hydrogen bond O11-H···O7 1.80 Å | 0.011 |
| 3 | C1-N2-C4-C5 -168°; C4-C5-C6-O7 3°; C5-C6-C8-C9 100°; C6-C8-C9-C10 73°; C8-C9-C10-O11 -73°; hydrogen bond O11-H···O7 1.89 Å | 0.029 |
| 4 | C1-N2-C4-C5 -6°; C4-C5-C6-O7 -177°; C5-C6-C8-C9 -91°; C6-C8-C9-C10 -49°; C8-C9-C10-O11 -50°; hydrogen bond O11-H···O7 2.04 Å | 0.042 |
| 5 | C1-N2-C4-C5 -160°; C4-C5-C6-O7 -178°; C5-C6-C8-C9 178°; C6-C8-C9-C10 84°; C8-C9-C10-O11 -53°; hydrogen bond O11-H···O7 1.96 Å | 0.068 |

### CN(C)/C=C\C(=O)CCCO

| conformer | shape | energy above the lowest (eV) |
| --- | --- | --- |
| 1 | C1-N2-C4-C5 168°; C4-C5-C6-O7 -11°; C5-C6-C8-C9 164°; C6-C8-C9-C10 78°; C8-C9-C10-O11 -78°; hydrogen bond O11-H···O7 1.80 Å | 0.000 |
| 2 | C1-N2-C4-C5 16°; C4-C5-C6-O7 13°; C5-C6-C8-C9 -159°; C6-C8-C9-C10 69°; C8-C9-C10-O11 62° | 0.084 |
| 3 | C1-N2-C4-C5 -167°; C4-C5-C6-O7 11°; C5-C6-C8-C9 176°; C6-C8-C9-C10 -73°; C8-C9-C10-O11 -63° | 0.092 |
| 4 | C1-N2-C4-C5 -16°; C4-C5-C6-O7 -12°; C5-C6-C8-C9 -177°; C6-C8-C9-C10 73°; C8-C9-C10-O11 62° | 0.093 |
| 5 | C1-N2-C4-C5 15°; C4-C5-C6-O7 12°; C5-C6-C8-C9 173°; C6-C8-C9-C10 -73°; C8-C9-C10-O11 178° | 0.100 |

### CN(C)/C=C/C(=O)C[N+](=O)[O-]

| conformer | shape | energy above the lowest (eV) |
| --- | --- | --- |
| 1 | C1-N2-C4-C5 -3°; C4-C5-C6-O7 3°; C5-C6-C8-N9 4°; C6-C8-N9-O10 89° | 0.000 |
| 2 | C1-N2-C4-C5 2°; C4-C5-C6-O7 0°; C5-C6-C8-N9 3°; C6-C8-N9-O10 89° | 0.001 |
| 3 | C1-N2-C4-C5 4°; C4-C5-C6-O7 -1°; C5-C6-C8-N9 180°; C6-C8-N9-O10 -89° | 0.061 |
| 4 | C1-N2-C4-C5 -3°; C4-C5-C6-O7 -174°; C5-C6-C8-N9 63°; C6-C8-N9-O10 65° | 0.090 |